Computed electron affinities of radicals (isolated molecules, 298.15 K, ±3 kJ/mol):

radical: anion | electron affinity (kJ/mol)
CC(C)(C)c1cc(O)nc(C[NH])c1: CC(C)(C)c1cc(O)nc(C[NH-])c1 | 102.8
CC(C)(C)c1cc(C(=O)O)cc(C[NH])n1: CC(C)(C)c1cc(C(=O)O)cc(C[NH-])n1 | 129.7
CC(C)(C)c1cc([NH])nc(-c2ccccc2)c1: CC(C)(C)c1cc([NH-])nc(-c2ccccc2)c1 | 208.6
CC(C)(C)c1cc([O])nc(CN)c1: CC(C)(C)c1cc([O-])nc(CN)c1 | 268.6
CC(C)(C)c1cc(C(F)(F)F)cc([S])n1: CC(C)(C)c1cc(C(F)(F)F)cc([S-])n1 | 290.6
CC(C)(C)c1cc(C([O])=O)cc(CN)n1: CC(C)(C)c1cc(C(=O)[O-])cc(CN)n1 | 380.7